## Reaction enthalpies from bond strengths, calculated (gas phase, 298.15 K, bond dissociation enthalpies in kcal/mol, ±0.4 kcal/mol)

C=CC(=C)Br + N -> C=CN + C=CBr; broken C-C in C=CC(=C)Br 113.8, N-H in N 107.2; formed C-N in C=CN 102.1, C-H in C=CBr 108.3; ΔH 221.0 - 210.4 = 10.6 kcal/mol